Distorted molecules: calculated positions (Å) and forces (eV/Å, ±0.009); atoms in the order of the SMILES, hydrogens last

C[S@](=O)/C=N\C[S@](C)=O

Energy above the relaxed shape: 2.05 eV

atom x y z Fx Fy Fz
C1 -0.66 2.49 -0.37 0.07 2.51 1.98
S2 1.01 1.83 -0.27 -1.78 -0.66 0.91
O3 1.82 2.71 -1.10 0.65 0.44 -0.95
C4 0.55 0.34 -1.27 3.44 -2.29 7.16
N5 0.94 -0.82 -0.76 -3.32 1.85 -8.15
C6 1.24 -1.20 0.44 3.00 2.90 6.11
S7 -0.26 -1.31 1.57 -0.52 2.34 -1.35
C8 -1.11 -2.48 0.53 2.11 -2.91 2.90
O9 -0.99 0.02 1.41 1.12 -1.73 0.28
H10 -0.58 3.57 0.08 -0.11 -1.94 -0.63
H11 -0.89 2.64 -1.38 -0.19 0.05 -1.45
H12 -1.46 1.94 0.13 0.49 -0.21 0.13
H13 0.34 0.62 -2.21 -0.82 -0.01 -3.75
H14 1.85 -2.07 0.59 -0.19 -0.98 -0.49
H15 1.92 -0.36 0.96 -1.43 -1.42 -0.31
H16 -1.17 -2.28 -0.51 -0.29 0.41 -0.50
H17 -0.35 -3.43 0.75 -2.10 1.89 -0.87
H18 -2.00 -2.64 1.15 -0.12 -0.23 -1.00

Bond to hydrogen, length, relaxed length, force on H away from its neighbour:
C1–H10 1.17 1.08 -2.04
C1–H11 1.05 1.09 1.45
C1–H12 1.09 1.08 -0.19
C4–H13 1.00 1.09 3.68
C6–H14 1.07 1.09 0.62
C6–H15 1.20 1.09 -1.94
C8–H16 1.06 1.08 0.58
C8–H17 1.24 1.09 -2.90
C8–H18 1.10 1.09 -0.43

C#CC[C@H](C=O)Cc1ccc(C#N)cc1

Energy above the relaxed shape: 4.06 eV

atom x y z Fx Fy Fz
C1 3.34 1.81 -0.74 1.24 -0.39 -1.06
C2 2.69 1.26 0.14 -1.47 0.91 -0.10
C3 1.66 0.89 1.24 0.45 1.83 -4.40
C4 0.35 1.70 1.24 0.54 -1.01 -1.86
C5 -0.48 1.20 2.41 -4.06 12.97 -11.41
O6 -0.10 0.45 3.07 5.04 -12.71 11.55
C7 -0.44 1.55 -0.16 3.38 1.47 1.63
C8 -0.67 0.15 -0.42 0.57 -2.08 -2.17
C9 -1.73 -0.58 0.18 0.23 4.44 -1.05
C10 -2.08 -1.78 -0.33 -4.47 -0.69 4.26
C11 -1.40 -2.45 -1.16 6.82 -3.22 -5.56
C12 -1.58 -3.85 -1.62 0.09 4.87 1.82
N13 -1.70 -4.95 -1.84 -0.36 -3.34 -0.93
C14 -0.12 -1.82 -1.65 0.42 -4.72 -3.17
C15 0.23 -0.56 -1.43 -2.35 2.47 3.18
H16 4.08 2.06 -1.57 -1.54 -0.37 1.75
H17 1.48 -0.12 1.08 -0.45 -1.96 0.28
H18 2.24 1.08 2.03 1.41 0.21 3.60
H19 0.57 2.75 1.29 -0.02 0.62 0.50
H20 -1.38 1.82 2.47 -1.20 -0.12 0.60
H21 -1.27 2.15 0.03 -2.20 0.80 -0.01
H22 0.22 2.18 -0.83 -0.81 -1.39 0.07
H23 -2.57 0.00 0.63 1.24 -0.47 0.31
H24 -2.92 -2.28 0.14 -0.28 0.25 -0.25
H25 0.61 -2.49 -2.43 -2.32 1.77 2.25
H26 1.04 -0.02 -1.90 0.09 -0.13 0.15

Bond to hydrogen, length, relaxed length, force on H away from its neighbour:
C1–H16 1.14 1.06 -2.36
C3–H17 1.04 1.09 1.94
C3–H18 1.00 1.09 3.71
C4–H19 1.07 1.10 0.63
C5–H20 1.09 1.11 0.95
C7–H21 1.04 1.09 2.21
C7–H22 1.13 1.09 -1.29
C9–H23 1.12 1.09 -1.05
C10–H24 1.08 1.07 -0.01
C14–H25 1.26 1.07 -3.68
C15–H26 1.08 1.08 -0.06

CCC#CCCO

Energy above the relaxed shape: 0.81 eV

atom x y z Fx Fy Fz
C1 -0.22 2.21 -1.70 -0.55 -0.53 1.92
C2 0.60 0.94 -2.02 0.92 1.83 1.66
C3 0.53 -0.03 -0.97 -0.11 -0.28 -0.31
C4 0.44 -0.97 -0.22 -0.65 -1.42 3.70
C5 0.21 -1.89 1.03 0.61 -1.27 -2.90
C6 -0.21 -1.27 2.32 -0.95 3.51 -1.55
O7 -1.46 -0.53 2.12 0.41 -2.26 2.88
H8 -0.16 2.92 -2.52 0.07 0.19 0.28
H9 -1.31 1.89 -1.56 1.32 0.50 -0.22
H10 0.13 2.62 -0.68 -0.59 -0.31 -1.92
H11 1.65 1.16 -2.21 0.13 0.37 0.08
H12 0.26 0.54 -2.89 -1.10 -1.27 -2.45
H13 -0.51 -2.67 0.70 0.26 0.44 0.26
H14 1.15 -2.43 1.23 -0.02 0.06 -0.20
H15 0.59 -0.56 2.57 -0.24 -0.03 0.42
H16 -0.40 -1.91 3.13 -0.06 -1.04 0.56
H17 -1.40 0.01 1.39 0.55 1.50 -2.23

Bond to hydrogen, length, relaxed length, force on H away from its neighbour:
C1–H8 1.09 1.08 -0.08
C1–H9 1.14 1.09 -1.42
C1–H10 1.15 1.09 -1.99
C2–H11 1.09 1.09 0.19
C2–H12 1.02 1.09 2.97
C5–H13 1.11 1.09 -0.55
C5–H14 1.10 1.09 -0.08
C6–H15 1.10 1.09 -0.10
C6–H16 1.05 1.08 1.08
O7–H17 0.91 0.97 2.72